**Computed isomers (gas phase, 298.15 K)**

**C6H12N2O4 (±0.5 kcal/mol)**

| isomer | enthalpy above the lowest of these (kcal/mol) |
| --- | --- |
| CN(C)[C@H](N)C(=O)OCC(=O)O | 0.5 |
| COC(=O)COC(=O)[C@H](N)CN | 0.0 |
| CCNC(=O)[C@H](CO)C[N+](=O)[O-] | 54.3 |

**C14H15NO (±0.3 kcal/mol)**

| isomer | enthalpy above the lowest of these (kcal/mol) |
| --- | --- |
| C=C[C@H](O)C[C@@H](C=C)c1ccc(C#N)cc1 | 0.8 |
| C=C[C@H](O)C[C@H](C=C)c1ccc(C#N)cc1 | 0.0 |